**Computed bond dissociation enthalpy by substituent (isolated molecules, 298.15 K, ±0.03 eV)**

substituent: molecule | product | bond dissociation enthalpy (eV)
- isopropyl: CC(C)c1cc(=O)c2ccccc2o1 | CC(C)c1cc(=O)c2c[c]ccc2o1 + [H] | 4.921
- tert-butyl: CC(C)(C)c1cc(=O)c2ccccc2o1 | CC(C)(C)c1cc(=O)c2c[c]ccc2o1 + [H] | 4.921
- cyclopropyl: O=c1cc(C2CC2)oc2ccccc12 | O=c1cc(C2CC2)oc2cc[c]cc12 + [H] | 4.922
- phenoxy: O=c1cc(Oc2ccccc2)oc2ccccc12 | O=c1cc(Oc2ccccc2)oc2cc[c]cc12 + [H] | 4.923
- methylthio: CSc1cc(=O)c2ccccc2o1 | CSc1cc(=O)c2c[c]ccc2o1 + [H] | 4.924
- acetamido: CC(=O)Nc1cc(=O)c2ccccc2o1 | CC(=O)Nc1cc(=O)c2c[c]ccc2o1 + [H] | 4.924
- H: O=c1ccoc2ccccc12 | O=c1ccoc2cc[c]cc12 + [H] | 4.924
- hydroxymethyl: O=c1cc(CO)oc2ccccc12 | O=c1cc(CO)oc2cc[c]cc12 + [H] | 4.924
- isopropenyl: C=C(C)c1cc(=O)c2ccccc2o1 | C=C(C)c1cc(=O)c2c[c]ccc2o1 + [H] | 4.925
- dihydroxyboryl: O=c1cc(B(O)O)oc2ccccc12 | O=c1cc(B(O)O)oc2cc[c]cc12 + [H] | 4.925
- oxiranyl: O=c1cc(C2CO2)oc2ccccc12 | O=c1cc(C2CO2)oc2cc[c]cc12 + [H] | 4.925
- 4-chlorophenyl: O=c1cc(-c2ccc(Cl)cc2)oc2ccccc12 | O=c1cc(-c2ccc(Cl)cc2)oc2cc[c]cc12 + [H] | 4.926
- 2-hydroxyethyl: O=c1cc(CCO)oc2ccccc12 | O=c1cc(CCO)oc2cc[c]cc12 + [H] | 4.926
- mercapto: O=c1cc(S)oc2ccccc12 | O=c1cc(S)oc2cc[c]cc12 + [H] | 4.926
- fluoromethyl: O=c1cc(CF)oc2ccccc12 | O=c1cc(CF)oc2cc[c]cc12 + [H] | 4.927
- 2-oxopropyl: CC(=O)Cc1cc(=O)c2ccccc2o1 | CC(=O)Cc1cc(=O)c2c[c]ccc2o1 + [H] | 4.927
- carboxy: O=C(O)c1cc(=O)c2ccccc2o1 | O=C(O)c1cc(=O)c2c[c]ccc2o1 + [H] | 4.929
- carbamoyl: NC(=O)c1cc(=O)c2ccccc2o1 | NC(=O)c1cc(=O)c2c[c]ccc2o1 + [H] | 4.930
- cyanomethyl: N#CCc1cc(=O)c2ccccc2o1 | N#CCc1cc(=O)c2c[c]ccc2o1 + [H] | 4.931
- formyl: O=Cc1cc(=O)c2ccccc2o1 | O=Cc1cc(=O)c2c[c]ccc2o1 + [H] | 4.931

- hydroxy: OC1CCN(Cc2ccccc2)CC1 | OC1C[CH]N(Cc2ccccc2)CC1 + [H] | 3.969
- carbamoyl: NC(=O)C1CCN(Cc2ccccc2)CC1 | NC(=O)C1C[CH]N(Cc2ccccc2)CC1 + [H] | 3.989
- methylsulfonyl: CS(=O)(=O)C1CCN(Cc2ccccc2)CC1 | CS(=O)(=O)C1C[CH]N(Cc2ccccc2)CC1 + [H] | 3.992
- ethynyl: C#CC1CCN(Cc2ccccc2)CC1 | C#CC1C[CH]N(Cc2ccccc2)CC1 + [H] | 3.994
- methylthio: CSC1CCN(Cc2ccccc2)CC1 | CSC1C[CH]N(Cc2ccccc2)CC1 + [H] | 3.994
- dimethylamino: CN(C)C1CCN(Cc2ccccc2)CC1 | CN(C)C1C[CH]N(Cc2ccccc2)CC1 + [H] | 3.995
- isopropyl: CC(C)C1CCN(Cc2ccccc2)CC1 | CC(C)C1C[CH]N(Cc2ccccc2)CC1 + [H] | 3.995
- mercapto: SC1CCN(Cc2ccccc2)CC1 | SC1C[CH]N(Cc2ccccc2)CC1 + [H] | 3.995
- nitro: O=[N+]([O-])C1CCN(Cc2ccccc2)CC1 | O=[N+]([O-])C1C[CH]N(Cc2ccccc2)CC1 + [H] | 3.996
- bromo: BrC1CCN(Cc2ccccc2)CC1 | BrC1C[CH]N(Cc2ccccc2)CC1 + [H] | 3.997
- cyclopropyl: c1ccc(CN2CCC(C3CC3)CC2)cc1 | [CH]1CC(C2CC2)CCN1Cc1ccccc1 + [H] | 3.999
- acetoxy: CC(=O)OC1CCN(Cc2ccccc2)CC1 | CC(=O)OC1C[CH]N(Cc2ccccc2)CC1 + [H] | 3.999
- methoxy: COC1CCN(Cc2ccccc2)CC1 | COC1C[CH]N(Cc2ccccc2)CC1 + [H] | 4.000
- tert-butyl: CC(C)(C)C1CCN(Cc2ccccc2)CC1 | CC(C)(C)C1C[CH]N(Cc2ccccc2)CC1 + [H] | 4.000
- methoxycarbonyl: COC(=O)C1CCN(Cc2ccccc2)CC1 | COC(=O)C1C[CH]N(Cc2ccccc2)CC1 + [H] | 4.004
- trifluoromethyl: FC(F)(F)C1CCN(Cc2ccccc2)CC1 | FC(F)(F)C1C[CH]N(Cc2ccccc2)CC1 + [H] | 4.005
- amino: NC1CCN(Cc2ccccc2)CC1 | NC1C[CH]N(Cc2ccccc2)CC1 + [H] | 4.015
- vinyl: C=CC1CCN(Cc2ccccc2)CC1 | C=CC1C[CH]N(Cc2ccccc2)CC1 + [H] | 4.017
- H: c1ccc(CN2CCCCC2)cc1 | [CH]1CCCCN1Cc1ccccc1 + [H] | 4.019
- fluoro: FC1CCN(Cc2ccccc2)CC1 | FC1C[CH]N(Cc2ccccc2)CC1 + [H] | 4.021